# Acidities, computed (gas phase, 298.15 K, machine-learned potential, ±1.9 kJ/mol)

## CC#CCC(=O)SC

{"ion_formed": "CC#C[CH-]C(=O)SC", "atom": "C", "deprotonation_enthalpy_kj_per_mol": 1457.4}

## C#CC(C)(C)CC=O

{"ion_formed": "C#CC(C)(C)[CH-]C=O", "atom": "C", "deprotonation_enthalpy_kj_per_mol": 1498.3}
{"ion_formed": "[C-]#CC(C)(C)CC=O", "atom": "C", "deprotonation_enthalpy_kj_per_mol": 1553.4}

## COCCCCO

{"ion_formed": "COCCCC[O-]", "atom": "O", "deprotonation_enthalpy_kj_per_mol": 1574.3}